# Wheel of single atoms of H and N, H13N13, computed

Start (Å):
H 2.66 0.89 0.04
N 2.15 1.68 -0.01
H 1.34 2.48 0.01
N 0.51 2.68 0.01
H -0.52 2.72 0.06
N -1.38 2.38 0.02
H -2.02 1.70 -0.01
N -2.54 0.96 -0.06
H -2.77 0.06 -0.00
N -2.48 -0.92 0.09
H -1.97 -1.78 -0.07
N -1.33 -2.46 0.07
H -0.45 -2.60 0.07
N 0.45 -2.64 0.03
H 1.38 -2.36 -0.02
N 2.02 -1.59 0.04
H 2.48 -0.86 0.10
N -1.85 -0.14 0.01
H -0.89 0.03 -0.11
N -0.03 -0.04 0.02
H 0.95 0.06 -0.04
N 1.87 -0.04 0.04
H 0.06 -1.90 0.01
N -0.01 -1.06 0.01
H -0.04 0.92 -0.04
N 0.01 1.82 0.09

Relaxed: 2 H3N3, H2N2, 2 H2N, HN and N2 (nitrogen)
Energy released: 93.7 eV, ±2%

Heated to 2200 K, 1.5 ps at each temperature: H6N4, H3N2, H2N2, H2N and 2 N2 (nitrogen)